**Acidities (calculated, isolated molecules, 298.15 K, ±1.9 kJ/mol)**

CC(N)C(=O)NCF

| ion formed | atom | deprotonation enthalpy (kJ/mol) |
| --- | --- | --- |
| CC(N)C(=O)[N-]CF | N | 1468 |
| C[C-](N)C(=O)NCF | C | 1547 |

Cc1nnn[nH]1

| ion formed | atom | deprotonation enthalpy (kJ/mol) |
| --- | --- | --- |
| Cc1nnn[n-]1 | N | 1391 |

CC(=O)CCC(C)CN

| ion formed | atom | deprotonation enthalpy (kJ/mol) |
| --- | --- | --- |
| CC(=O)[CH-]CC(C)CN | C | 1498 |
| [CH2-]C(=O)CCC(C)CN | C | 1512 |